# Reaction thermochemistry (computed, isolated molecules, 298.15 K, from a machine-learned potential, ±3 kJ/mol)

reaction: type; reaction enthalpy (kJ/mol)
c1ccc(-c2ccncc2)nc1 + ClCl ⇌ Clc1ccnc(-c2ccncc2)c1 + Cl: chlorination of the aromatic ring; -122
c1ccc(-c2ccncc2)nc1 + ClCl ⇌ Clc1cc(-c2ccccn2)ccn1 + Cl: chlorination of the aromatic ring; -129
c1ccc(-c2ccncc2)nc1 + O[N+](=O)[O-] ⇌ O=[N+]([O-])c1cccc(-c2ccncc2)n1 + O: nitration of the aromatic ring with nitric acid; -119
c1ccc(-c2ccncc2)nc1 + O[N+](=O)[O-] ⇌ O=[N+]([O-])c1cc(-c2ccccn2)ccn1 + O: nitration of the aromatic ring with nitric acid; -122
c1ccc(-c2ncccc2C2CC2)cc1 + ClCl ⇌ Clc1ccc(-c2ncccc2C2CC2)cc1 + Cl: chlorination of the aromatic ring; -124
c1ccc(-c2ncccc2C2CC2)cc1 + ClCl ⇌ Clc1cccc(-c2ncccc2C2CC2)c1 + Cl: chlorination of the aromatic ring; -124
c1ccc(-c2ncccc2C2CC2)cc1 + O[N+](=O)[O-] ⇌ O=[N+]([O-])c1ccc(-c2ncccc2C2CC2)cc1 + O: nitration of the aromatic ring with nitric acid; -130
c1ccc(-c2ncccc2C2CC2)cc1 + ClCl ⇌ ClC1CC1c1cccnc1-c1ccccc1 + Cl: chlorination of a saturated carbon; -119
c1ccc(C2CC2)nc1 + [H][H] ⇌ CCCc1ccccn1: opening of the three-membered ring with hydrogen; -150
c1ccc(C2CC2)nc1 + O[N+](=O)[O-] ⇌ O=[N+]([O-])c1cccnc1C1CC1 + O: nitration of the aromatic ring with nitric acid; -115
c1ccc(C2CC2)nc1 + ClCl ⇌ ClC1(c2ccccn2)CC1 + Cl: chlorination of a saturated carbon; -126
c1ccc(C2CC2)nc1 + ClCl ⇌ Clc1ccnc(C2CC2)c1 + Cl: chlorination of the aromatic ring; -131
c1ccc(Cc2cccnc2)cc1 + O[N+](=O)[O-] ⇌ O=[N+]([O-])c1ccncc1Cc1ccccc1 + O: nitration of the aromatic ring with nitric acid; -113
c1ccc(Cc2cccnc2)cc1 + ClCl ⇌ Clc1ncccc1Cc1ccccc1 + Cl: chlorination of the aromatic ring; -133
c1ccc(Cc2cccnc2)cc1 + O[N+](=O)[O-] ⇌ O=[N+]([O-])c1ccc(Cc2ccccc2)cn1 + O: nitration of the aromatic ring with nitric acid; -122
c1ccc(Cc2cccnc2)cc1 + C ⇌ Cc1ccccc1 + Cc1cccnc1: exchange of groups with methane; 11
c1ccc(Oc2ccccn2)cc1 + ClCl ⇌ Clc1ccc(Oc2ccccn2)cc1 + Cl: chlorination of the aromatic ring; -122
c1ccc(Oc2ccccn2)cc1 + O[N+](=O)[O-] ⇌ O=[N+]([O-])c1ccnc(Oc2ccccc2)c1 + O: nitration of the aromatic ring with nitric acid; -117
c1ccc(Oc2ccccn2)cc1 + ClCl ⇌ Clc1ccccc1Oc1ccccn1 + Cl: chlorination of the aromatic ring; -121
c1ccc(Oc2ccccn2)cc1 + O[N+](=O)[O-] ⇌ O=[N+]([O-])c1ccccc1Oc1ccccn1 + O: nitration of the aromatic ring with nitric acid; -114
c1ccncc1 + O[N+](=O)[O-] ⇌ O=[N+]([O-])c1ccccn1 + O: nitration of the aromatic ring with nitric acid; -120
c1ccncc1 + ClCl ⇌ Clc1ccccn1 + Cl: chlorination of the aromatic ring; -129
c1ccncc1 + ClCl ⇌ Clc1ccncc1 + Cl: chlorination of the aromatic ring; -122
c1ccncc1 + O[N+](=O)[O-] ⇌ O=[N+]([O-])c1cccnc1 + O: nitration of the aromatic ring with nitric acid; -118
c1cnc(C2CCC2)c(C2CCC2)c1 + [H][H] ⇌ CCCCc1cccnc1C1CCC1: opening of the four-membered ring with hydrogen; -143
c1cnc(C2CCC2)c(C2CCC2)c1 + O[N+](=O)[O-] ⇌ O=[N+]([O-])c1cnc(C2CCC2)c(C2CCC2)c1 + O: nitration of the aromatic ring with nitric acid; -126
c1cnc(C2CCC2)c(C2CCC2)c1 + O[N+](=O)[O-] ⇌ O=[N+]([O-])c1ccnc(C2CCC2)c1C1CCC1 + O: nitration of the aromatic ring with nitric acid; -106
c1cnc(C2CCC2)c(C2CCC2)c1 + ClCl ⇌ ClC1CC(c2ncccc2C2CCC2)C1 + Cl: chlorination of a saturated carbon; -137
c1cncc(-c2ccncc2)c1 + O[N+](=O)[O-] ⇌ O=[N+]([O-])c1ccncc1-c1ccncc1 + O: nitration of the aromatic ring with nitric acid; -99
c1cncc(-c2ccncc2)c1 + O[N+](=O)[O-] ⇌ O=[N+]([O-])c1ccc(-c2ccncc2)cn1 + O: nitration of the aromatic ring with nitric acid; -118
c1cncc(-c2ccncc2)c1 + ClCl ⇌ Clc1ccncc1-c1ccncc1 + Cl: chlorination of the aromatic ring; -115
c1cncc(-c2ccncc2)c1 + ClCl ⇌ Clc1cc(-c2cccnc2)ccn1 + Cl: chlorination of the aromatic ring; -128